# Computed acidities (isolated molecules, 298.15 K, ±1.9 kJ/mol)

## CS(=O)C(CO)CO

ion formed: atom, deprotonation enthalpy (kJ/mol)
CS(=O)C(C[O-])CO: O, 1485.3
CS(=O)[C-](CO)CO: C, 1505.1
[CH2-]S(=O)C(CO)CO: C, 1512.8

## N#CCC(CO)CO

N#CCC(C[O-])CO: O, 1461.1
N#C[CH-]C(CO)CO: C, 1538.4

## NC(=O)C(CO)CO

[NH-]C(=O)C(CO)CO: N, 1457.2
NC(=O)[C-](CO)CO: C, 1508.7

## NC(CO)CO

NC(C[O-])CO: O, 1498.5
[NH-]C(CO)CO: N, 1547.8